Geometry of C1CSC[C@@H](SC[C@@]23CCNC[C@@H]2CCCS3)C1, C14H25NS3 (calculated, gas phase, Å, at the energy minimum)

43
C1CSC[C@@H](SC[C@@]23CCNC[C@@H]2CCCS3)C1
C 4.1914 1.2902 1.3975
C 5.3364 0.4979 0.7865
S 4.9068 -0.1880 -0.8282
C 3.4255 -1.0932 -0.3278
C 2.4062 -0.1890 0.3500
S 0.9242 -1.2009 0.6754
C -0.3242 0.0993 0.9300
C -1.3025 0.3093 -0.2366
C -0.5451 0.8318 -1.4619
C -1.4029 0.9038 -2.7212
N -2.0601 -0.3587 -3.0358
C -2.8546 -0.8158 -1.9039
C -2.0669 -0.9771 -0.5991
C -2.9593 -1.5011 0.5299
C -4.0310 -0.5181 0.9944
C -3.4341 0.7777 1.5178
S -2.4538 1.6440 0.2668
C 2.9577 0.4221 1.6340
H 4.5181 1.7140 2.3499
H 3.9397 2.1230 0.7377
H 5.6357 -0.3166 1.4495
H 6.2081 1.1276 0.6153
H 3.0126 -1.5246 -1.2386
H 3.7056 -1.9126 0.3386
H 2.1213 0.5997 -0.3492
H -0.8610 -0.1593 1.8396
H 0.2012 1.0349 1.1226
H 0.2828 0.1398 -1.6455
H -0.1126 1.8109 -1.2328
H -2.1811 1.6598 -2.6032
H -0.7871 1.2008 -3.5699
H -1.3550 -1.0549 -3.2505
H -3.3136 -1.7723 -2.1600
H -3.6611 -0.0937 -1.7668
H -1.2953 -1.7331 -0.7876
H -3.4390 -2.4201 0.1854
H -2.3420 -1.7853 1.3868
H -4.6197 -0.9804 1.7900
H -4.7187 -0.2915 0.1786
H -2.8257 0.5938 2.4046
H -4.2132 1.4856 1.7982
H 2.1804 1.0136 2.1200
H 3.2058 -0.3937 2.3194

Rotational constants (GHz): 0.622, 0.162, 0.151